A distorted molecule: calculated positions (pm), relaxed positions (pm), forces (nN, ±0.014) and work on the way back, half of force times distance (zJ); atoms in the order of the SMILES, hydrogens last

# O=C[C@H](/C=C\C(=O)O)[C@H]1CO1

atom x y z x0 y0 z0 Fx Fy Fz work
O1 261.4 165.6 -78.6 268.8 166.2 -74.4 -0.260 -6.691 2.849 3
C2 234.2 41.7 -52.1 228.5 52.4 -72.1 -1.198 8.796 -7.559 126
C3 91.4 5.2 -29.3 90.4 11.6 -24.9 1.687 5.206 8.040 34
C4 21.4 135.7 20.4 10.4 130.2 18.9 -15.002 -11.909 -8.442 122
C5 -134.6 150.6 2.4 -120.9 149.7 2.6 23.008 -10.028 0.130 162
C6 -201.4 61.2 -69.1 -212.0 55.5 -65.2 -10.679 -10.116 -3.958 78
O7 -205.7 -59.5 -100.5 -186.0 -55.9 -104.3 6.452 0.042 0.755 62
O8 -321.9 108.7 -86.8 -334.5 109.6 -79.8 -3.988 8.239 0.245 30
C9 116.8 -96.4 88.7 107.6 -87.6 88.6 -3.888 5.220 5.507 41
C10 20.5 -211.6 86.6 26.8 -208.9 96.0 9.077 -0.655 11.633 82
O11 169.4 -205.0 41.2 163.2 -213.4 51.0 -0.409 -6.540 -1.505 21
H12 296.8 -33.7 -93.6 292.4 -31.6 -103.7 1.905 -1.335 0.963 -10
H13 26.7 -33.0 -102.5 41.5 -41.8 -106.4 -0.132 -1.936 -2.104 12
H14 58.3 203.9 72.6 66.8 208.4 68.1 5.977 9.037 6.760 31
H15 -151.8 235.0 32.0 -166.5 240.9 38.1 -5.575 14.180 4.602 97
H16 -391.0 50.8 -113.7 -388.2 43.2 -124.8 0.084 -2.174 -0.796 13
H17 162.9 -55.1 202.4 148.7 -46.9 180.5 -2.218 -1.277 -5.510 71
H18 -49.3 -209.8 19.5 -47.3 -226.0 19.2 -5.757 -0.453 -6.547 -1
H19 4.9 -271.8 192.2 10.0 -255.5 192.2 0.910 2.396 -5.061 22

Sum of the work: 993 zJ. Energy above the relaxed shape: 1044 zJ